# Computed bond strengths of N#Cc1cccc(C=CCCc2ccccc2)c1 (gas phase, 298.15 K, machine-learned potential, ±0.7 kcal/mol)

| bond | radicals formed | bond dissociation enthalpy (kcal/mol) |
| --- | --- | --- |
| C-C | [C]#N + [c]1cccc(C=CCCc2ccccc2)c1 | 134.1 |
| C-C | N#Cc1c[c]ccc1 + [CH]=CCCc1ccccc1 | 118.2 |
| C-C | [CH]=Cc1cccc(C#N)c1 + [CH2]Cc1ccccc1 | 102.5 |
| C-C | [CH2]C=Cc1cccc(C#N)c1 + benzyl radical, [CH2]c1ccccc1 | 59.4 |
| C-C | [CH2]CC=Cc1cccc(C#N)c1 + phenyl radical, [c]1ccccc1 | 103.8 |
| C-H | N#Cc1[c]ccc(C=CCCc2ccccc2)c1 + hydrogen atom, [H] | 114.6 |
| C-H | N#Cc1c[c]cc(C=CCCc2ccccc2)c1 + hydrogen atom, [H] | 113.1 |
| C-H | N#Cc1cc[c]c(C=CCCc2ccccc2)c1 + hydrogen atom, [H] | 113.1 |
| C-H | N#Cc1cccc([C]=CCCc2ccccc2)c1 + hydrogen atom, [H] | 101.9 |
| C-H | N#Cc1cccc(C=[C]CCc2ccccc2)c1 + hydrogen atom, [H] | 107.2 |
| C-H | N#Cc1cccc(C=C[CH]Cc2ccccc2)c1 + hydrogen atom, [H] | 82.4 |
| C-H | N#Cc1cccc(C=CC[CH]c2ccccc2)c1 + hydrogen atom, [H] | 88.6 |
| C-H | N#Cc1cccc(C=CCCc2[c]cccc2)c1 + hydrogen atom, [H] | 112.5 |
| C-H | N#Cc1cccc(C=CCCc2c[c]ccc2)c1 + hydrogen atom, [H] | 112.5 |
| C-H | N#Cc1cccc(C=CCCc2cc[c]cc2)c1 + hydrogen atom, [H] | 113.1 |
| C-H | N#Cc1[c]c(C=CCCc2ccccc2)ccc1 + hydrogen atom, [H] | 113.9 |